Computed conformers (isolated molecules, atoms numbered as in the SMILES, hydrogens last, machine-learned potential, ±0.1 kcal/mol)

C=CC[C@@H](C)C#N

conformer	shape	energy above the lowest (kcal/mol)
1	C1-C2-C3-C4 -118°; C2-C3-C4-C5 177°	0.00
2	C1-C2-C3-C4 120°; C2-C3-C4-C5 -63°	0.10
3	C1-C2-C3-C4 -119°; C2-C3-C4-C5 65°	0.22
4	C1-C2-C3-C4 -107°; C2-C3-C4-C5 -59°	0.92
5	C1-C2-C3-C4 -1°; C2-C3-C4-C5 172°	0.96

OC[P@@H]CCl

conformer	shape	energy above the lowest (kcal/mol)
1	H6-O1-C2-P3 56°; O1-C2-P3-C4 -72°; C2-P3-C4-Cl5 50°	0.00
2	H6-O1-C2-P3 170°; O1-C2-P3-C4 -49°; C2-P3-C4-Cl5 -75°	0.61
3	H6-O1-C2-P3 -173°; O1-C2-P3-C4 73°; C2-P3-C4-Cl5 53°	1.10
4	H6-O1-C2-P3 -64°; O1-C2-P3-C4 -47°; C2-P3-C4-Cl5 166°	1.49
5	H6-O1-C2-P3 -179°; O1-C2-P3-C4 -48°; C2-P3-C4-Cl5 171°	1.77

C/N=C(\Cc1ccc(N)cc1)c1ccco1

conformer	shape	energy above the lowest (kcal/mol)
1	N2-C3-C4-C5 79°; C3-C4-C5-C6 60°; C7-C8-N9-H24 -156°; N2-C3-C12-C13 1°	0.00
2	N2-C3-C4-C5 -103°; C3-C4-C5-C6 40°; C7-C8-N9-H24 -156°; N2-C3-C12-C13 8°	0.14
3	N2-C3-C4-C5 -97°; C3-C4-C5-C6 -155°; C7-C8-N9-H24 -157°; N2-C3-C12-C13 3°	0.16
4	N2-C3-C4-C5 102°; C3-C4-C5-C6 148°; C7-C8-N9-H24 -27°; N2-C3-C12-C13 -177°	0.97
5	N2-C3-C4-C5 76°; C3-C4-C5-C6 48°; C7-C8-N9-H24 -27°; N2-C3-C12-C13 -174°	1.08